Conformers, calculated (gas phase, atoms numbered as in the SMILES, hydrogens last, ±0.4 kJ/mol):

C[C@H]1CCC[C@@H](S)N1

conformer	shape	energy above the lowest (kJ/mol)
1	C5-C6-S7-H20 64°; C1 on C2 equatorial; S7 on C6 equatorial	0.00
2	C5-C6-S7-H20 177°; C1 on C2 equatorial; S7 on C6 equatorial	5.20
3	C5-C6-S7-H20 -83°; C1 on C2 equatorial; S7 on C6 equatorial	6.68
4	C5-C6-S7-H20 -31°; C1 on C2 equatorial; S7 on C6 equatorial	10.91
5	C5-C6-S7-H20 41°; C1 on C2 equatorial; S7 on C6 equatorial	11.59

O=C(/C=C(\O)Cl)Cc1ccncc1

conformer	shape	energy above the lowest (kJ/mol)
1	O1-C2-C3-C4 0°; C3-C4-O5-H15 0°; O1-C2-C7-C8 97°; C2-C7-C8-C9 -64°; hydrogen bond O5-H···O1 1.59 Å	0.00
2	O1-C2-C3-C4 -1°; C3-C4-O5-H15 0°; O1-C2-C7-C8 -110°; C2-C7-C8-C9 65°; hydrogen bond O5-H···O1 1.59 Å	0.14
3	O1-C2-C3-C4 0°; C3-C4-O5-H15 0°; O1-C2-C7-C8 -40°; C2-C7-C8-C9 -103°; hydrogen bond O5-H···O1 1.58 Å	3.21
4	O1-C2-C3-C4 0°; C3-C4-O5-H15 0°; O1-C2-C7-C8 13°; C2-C7-C8-C9 -82°; hydrogen bond O5-H···O1 1.60 Å	3.41

Cc1ccc([C@H]2CC[C@@H](CF)C2)cc1

conformer	shape	energy above the lowest (kJ/mol)
1	C4-C5-C6-C7 -58°; C8-C9-C10-F11 -61°	0.00
2	C4-C5-C6-C7 131°; C8-C9-C10-F11 -63°	0.21
3	C4-C5-C6-C7 131°; C8-C9-C10-F11 180°	0.70

C#C[C@](C)(CN(C)C)Oc1nnno1

conformer	shape	energy above the lowest (kJ/mol)
1	C2-C3-C5-N6 -85°; C3-C5-N6-C7 74°; C2-C3-O9-C10 168°; C3-O9-C10-N11 20°	0.00
2	C2-C3-C5-N6 171°; C3-C5-N6-C7 -156°; C2-C3-O9-C10 57°; C3-O9-C10-N11 7°	2.44
3	C2-C3-C5-N6 -180°; C3-C5-N6-C7 -135°; C2-C3-O9-C10 -60°; C3-O9-C10-N11 -3°	2.71
4	C2-C3-C5-N6 85°; C3-C5-N6-C7 -76°; C2-C3-O9-C10 58°; C3-O9-C10-N11 9°	6.01
5	C2-C3-C5-N6 -43°; C3-C5-N6-C7 166°; C2-C3-O9-C10 -178°; C3-O9-C10-N11 3°	10.11

[N-]=[N+]=CC(=O)CCC(=O)O

conformer	shape	energy above the lowest (kJ/mol)
1	N2-C3-C4-O5 0°; C3-C4-C6-C7 153°; C4-C6-C7-C8 -67°; C6-C7-C8-O9 -8°; C7-C8-O10-H16 -180°	0.00
2	N2-C3-C4-O5 180°; C3-C4-C6-C7 174°; C4-C6-C7-C8 -68°; C6-C7-C8-O9 -18°; C7-C8-O10-H16 179°	4.77
3	N2-C3-C4-O5 -180°; C3-C4-C6-C7 -178°; C4-C6-C7-C8 62°; C6-C7-C8-O9 -157°; C7-C8-O10-H16 179°	11.33
4	N2-C3-C4-O5 -180°; C3-C4-C6-C7 -172°; C4-C6-C7-C8 -79°; C6-C7-C8-O9 -109°; C7-C8-O10-H16 -4°; hydrogen bond O10-H···O5 1.80 Å	11.59
5	N2-C3-C4-O5 -180°; C3-C4-C6-C7 -176°; C4-C6-C7-C8 -179°; C6-C7-C8-O9 -103°; C7-C8-O10-H16 -178°	13.37

16
[N-]=[N+]=CC(=O)CCC(=O)O conformer 1, 0.00 kJ/mol
N 1.7946 -1.5957 -3.4885
N 1.2970 -0.7677 -2.9114
C 0.7485 0.1570 -2.1557
C 0.8664 -0.0415 -0.7268
O 1.4352 -1.0049 -0.2410
C 0.2661 1.0501 0.1384
C -0.1499 0.5030 1.4888
C -1.3013 -0.4536 1.3504
O -1.9240 -0.6504 0.3393
O -1.5822 -1.0730 2.5115
H 0.2088 0.9387 -2.6577
H 1.0304 1.8192 0.2666
H -0.5799 1.5054 -0.3745
H 0.6735 -0.0258 1.9649
H -0.4583 1.3018 2.1637
H -2.3249 -1.6627 2.3321

16
[N-]=[N+]=CC(=O)CCC(=O)O conformer 2, 4.77 kJ/mol
N -1.7963 0.7349 3.2472
N -0.9656 1.1590 2.6075
C -0.0025 1.6191 1.8486
C 0.4937 0.8127 0.7484
O 1.3867 1.2309 0.0353
C -0.1227 -0.5589 0.5409
C 0.4039 -1.2018 -0.7245
C -0.0849 -0.4773 -1.9482
O -1.0235 0.2748 -1.9826
O 0.6334 -0.7999 -3.0388
H 0.3741 2.5995 2.0805
H 0.1101 -1.1786 1.4097
H -1.2083 -0.4602 0.4939
H 1.4909 -1.2124 -0.7417
H 0.0629 -2.2351 -0.8024
H 0.2479 -0.3069 -3.7739

16
[N-]=[N+]=CC(=O)CCC(=O)O conformer 3, 11.33 kJ/mol
N -3.2899 0.8123 1.4747
N -2.3177 1.3179 1.1945
C -1.1819 1.8716 0.8511
C -0.2300 1.1212 0.0512
O 0.8318 1.6213 -0.2703
C -0.6098 -0.2860 -0.3675
C 0.5069 -0.9494 -1.1525
C 1.7908 -1.1368 -0.3887
O 2.8753 -1.2570 -0.8887
O 1.5927 -1.2210 0.9463
H -1.0073 2.8772 1.1906
H -0.8607 -0.8668 0.5213
H -1.5144 -0.2360 -0.9786
H 0.1891 -1.9417 -1.4765
H 0.7580 -0.3783 -2.0419
H 2.4670 -1.3485 1.3350

16
[N-]=[N+]=CC(=O)CCC(=O)O conformer 4, 11.59 kJ/mol
N -1.3896 3.4381 0.1938
N -0.4749 2.8845 -0.1662
C 0.5806 2.2182 -0.5755
C 0.6807 0.8068 -0.2992
O 1.6666 0.1851 -0.6790
C -0.4500 0.1456 0.4631
C -0.1562 -1.2965 0.8747
C -0.3301 -2.2974 -0.2545
O -1.2350 -3.0868 -0.2874
O 0.5877 -2.2490 -1.2279
H 1.3230 2.7730 -1.1211
H -0.6485 0.7415 1.3570
H -1.3586 0.1980 -0.1433
H 0.8596 -1.3616 1.2659
H -0.8505 -1.5932 1.6549
H 1.1950 -1.5062 -1.0554

C[S@](=O)C=C=CCC(N)=O

conformer	shape	energy above the lowest (kJ/mol)
1	C1-S2-C4-C5 118°; C5-C6-C7-C8 107°; C6-C7-C8-N9 -39°; C7-C8-N9-H18 -176°; hydrogen bond N9-H···O3 1.97 Å	0.00
2	C1-S2-C4-C5 -103°; C5-C6-C7-C8 2°; C6-C7-C8-N9 101°; C7-C8-N9-H18 -174°	23.32
3	C1-S2-C4-C5 -101°; C5-C6-C7-C8 -70°; C6-C7-C8-N9 -123°; C7-C8-N9-H18 -180°	26.32

19
C[S@](=O)C=C=CCC(N)=O conformer 1, 0.00 kJ/mol
C 2.0618 -2.2361 -0.7042
S 1.1293 -1.1889 -1.8268
O 1.4113 0.2114 -1.4272
C -0.4851 -1.6035 -1.1651
C -1.1875 -0.6320 -0.6529
C -1.7509 0.4403 -0.1616
C -1.5636 0.9010 1.2545
C -0.6709 2.1357 1.3837
N 0.3936 2.1766 0.5564
O -0.9163 2.9939 2.2122
H 1.7527 -3.2711 -0.8401
H 3.1115 -2.1213 -0.9627
H 1.8740 -1.8982 0.3126
H -0.8110 -2.6301 -1.2691
H -2.3612 1.0509 -0.8176
H -1.1113 0.1064 1.8484
H -2.5153 1.1655 1.7086
H 1.0235 2.9510 0.6608
H 0.6155 1.4485 -0.1101

19
C[S@](=O)C=C=CCC(N)=O conformer 2, 23.32 kJ/mol
C -0.0713 -1.4783 -2.2883
S 1.0214 -0.0703 -2.5118
O 2.1774 -0.5476 -3.3030
C 1.5641 -0.0101 -0.8033
C 1.0876 0.8952 0.0041
C 0.5094 1.7952 0.7562
C -0.7706 1.5504 1.5199
C -1.2686 0.1325 1.3309
N -1.0057 -0.7186 2.3543
O -1.8526 -0.2188 0.3232
H -0.8680 -1.1977 -1.6006
H 0.5128 -2.3139 -1.9070
H -0.4684 -1.7167 -3.2725
H 2.3123 -0.7481 -0.5371
H 0.9551 2.7787 0.8442
H -0.6147 1.7781 2.5757
H -1.5436 2.2215 1.1464
H -1.2355 -1.6882 2.2351
H -0.4410 -0.4431 3.1337

19
C[S@](=O)C=C=CCC(N)=O conformer 3, 26.32 kJ/mol
C 0.2442 -0.9012 2.6921
S 1.8091 -0.4463 1.9371
O 2.7404 -0.1246 3.0422
C 1.2348 1.1252 1.2891
C 0.9150 1.2343 0.0311
C 0.5809 1.2452 -1.2336
C -0.8058 0.8915 -1.7133
C -1.0906 -0.5929 -1.5249
N -1.4383 -1.2693 -2.6465
O -1.0237 -1.1250 -0.4346
H 0.4155 -1.8425 3.2096
H -0.4927 -1.0189 1.8998
H -0.0373 -0.1268 3.4030
H 1.2129 1.9335 2.0109
H 1.3345 1.4833 -1.9738
H -0.9274 1.1904 -2.7528
H -1.5530 1.4203 -1.1228
H -1.6424 -2.2491 -2.5697
H -1.4761 -0.8269 -3.5431